Computed proton affinities (gas phase, 298.15 K, from a machine-learned potential, ±0.02 eV):

NS(=O)(=O)C1CCC(CCC(F)(F)F)O1:

ion formed	atom	proton affinity (eV)
NS(=O)(=[OH+])C1CCC(CCC(F)(F)F)O1	O	8.549
NS(=O)(=O)C1CCC(CCC(F)(F)F)[OH+]1	O	8.384

NS(=O)(=O)C1CCC(NCc2cocn2)NC1:

ion formed	atom	proton affinity (eV)
NS(=O)(=O)C1CCC(NCc2cocn2)[NH2+]C1	N	10.535
NS(=O)(=O)C1CCC(NCc2coc[nH+]2)NC1	N	10.086
NS(=O)(=O)C1CCC([NH2+]Cc2cocn2)NC1	N	10.022

NS(=O)(=O)C1CCC(O)CCN1:

ion formed	atom	proton affinity (eV)
NS(=O)(=O)C1CCC(O)CC[NH2+]1	N	9.611
NS(=O)(=[OH+])C1CCC(O)CCN1	O	9.061

NS(=O)(=O)C1CCC1O:

ion formed	atom	proton affinity (eV)
NS(=O)(=[OH+])C1CCC1O	O	8.532